Computed enthalpies of isomers (gas phase, 298.15 K):

**C9H11N5O3S (±0.8 kcal/mol)**

isomer,relative enthalpy (kcal/mol)
CNc1sncc1NC(=O)[C@@]12CC[C@]1([N+](=O)[O-])N2,66.2
CCc1c(S(=O)(=O)c2nnno2)ccnc1CN,44.0
NNCS(=O)(=O)c1cc2cnnnc2cc1CO,42.8
NS(=O)(=O)[C@@H](O)c1ccccc1Cn1cnnn1,0.0

**C10H16 (±0.2 kcal/mol)**

isomer,relative enthalpy (kcal/mol)
C=C/C=C(\C(C)C)C1CC1,0.2
C=C/C=C(/C(C)C)C1CC1,0.0

**C12H18O (±0.2 kcal/mol)**

isomer,relative enthalpy (kcal/mol)
C=C[C@@H](O/C=C\C(=C)C)C1CCC1,1.0
C=C[C@@H](O/C=C/C(=C)C)C1CCC1,0.0

**C6H9FO2S (±0.2 kcal/mol)**

isomer,relative enthalpy (kcal/mol)
C=C(CO/C=C/F)[S@@](C)=O,0.5
C=C(CO/C=C\F)[S@@](C)=O,0.0